# Enthalpies of homolysis, computed (gas phase, 298.15 K, from a machine-learned potential, ±0.6 kcal/mol)

## CC(=O)Nc1cc2ccc(S(C)(=O)=O)cc2o1

bond: radicals formed; enthalpy of homolysis (kcal/mol)
- C-C: methyl radical, [CH3] + CS(=O)(=O)c1ccc2cc(N[C]=O)oc2c1; 90.3
- C-N: acetyl radical, C[C]=O + CS(=O)(=O)c1ccc2cc([NH])oc2c1; 73.8
- C-N: CC([NH])=O + CS(=O)(=O)c1ccc2c[c]oc2c1; 119.4
- C-S: CC(=O)Nc1cc2cc[c]cc2o1 + C[S](=O)=O; 84.4
- C-S: CC(=O)Nc1cc2ccc([S](=O)=O)cc2o1 + methyl radical, [CH3]; 71.6
- C-H: [CH2]C(=O)Nc1cc2ccc(S(C)(=O)=O)cc2o1 + hydrogen atom, [H]; 97.7
- N-H: CC(=O)[N]c1cc2ccc(S(C)(=O)=O)cc2o1 + hydrogen atom, [H]; 89.1
- C-H: CC(=O)Nc1[c]c2ccc(S(C)(=O)=O)cc2o1 + hydrogen atom, [H]; 122.0
- C-H: CC(=O)Nc1cc2[c]cc(S(C)(=O)=O)cc2o1 + hydrogen atom, [H]; 114.1
- C-H: CC(=O)Nc1cc2c[c]c(S(C)(=O)=O)cc2o1 + hydrogen atom, [H]; 114.7
- C-H: [CH2]S(=O)(=O)c1ccc2cc(NC(C)=O)oc2c1 + hydrogen atom, [H]; 104.0
- C-H: CC(=O)Nc1cc2ccc(S(C)(=O)=O)[c]c2o1 + hydrogen atom, [H]; 116.8

## CC(=O)Nc1cc2ccccc2o1

- C-C: methyl radical, [CH3] + O=[C]Nc1cc2ccccc2o1; 89.6
- C-N: acetyl radical, C[C]=O + [NH]c1cc2ccccc2o1; 72.0
- C-N: CC([NH])=O + [c]1cc2ccccc2o1; 118.5
- C-H: [CH2]C(=O)Nc1cc2ccccc2o1 + hydrogen atom, [H]; 97.6
- N-H: CC(=O)[N]c1cc2ccccc2o1 + hydrogen atom, [H]; 86.6
- C-H: CC(=O)Nc1[c]c2ccccc2o1 + hydrogen atom, [H]; 121.7
- C-H: CC(=O)Nc1cc2[c]cccc2o1 + hydrogen atom, [H]; 113.6
- C-H: CC(=O)Nc1cc2c[c]ccc2o1 + hydrogen atom, [H]; 113.1
- C-H: CC(=O)Nc1cc2cc[c]cc2o1 + hydrogen atom, [H]; 113.2
- C-H: CC(=O)Nc1cc2ccc[c]c2o1 + hydrogen atom, [H]; 114.8